# Conformers, calculated (isolated molecules, atoms numbered as in the SMILES, hydrogens last, machine-learned potential, ±0.004 eV)

## O=C[C@@H](/C=C\B(O)O)[C@@H]1CO1

| conformer | shape | relative energy (eV) |
| --- | --- | --- |
| 1 | O1-C2-C3-C4 89°; C2-C3-C4-C5 -89°; C4-C5-B6-O7 33°; C5-B6-O7-H16 7°; C5-B6-O8-H17 -179°; hydrogen bond O7-H···O1 1.86 Å | 0.000 |
| 2 | O1-C2-C3-C4 77°; C2-C3-C4-C5 -91°; C4-C5-B6-O7 40°; C5-B6-O7-H16 5°; C5-B6-O8-H17 2°; hydrogen bond O7-H···O1 1.88 Å | 0.111 |
| 3 | O1-C2-C3-C4 -100°; C2-C3-C4-C5 -111°; C4-C5-B6-O7 134°; C5-B6-O7-H16 177°; C5-B6-O8-H17 -5° | 0.225 |
| 4 | O1-C2-C3-C4 69°; C2-C3-C4-C5 -130°; C4-C5-B6-O7 170°; C5-B6-O7-H16 179°; C5-B6-O8-H17 178° | 0.301 |

## O=C[C@@H](/C=C\B(O)O)Cc1ccccc1

| conformer | shape | relative energy (eV) |
| --- | --- | --- |
| 1 | O1-C2-C3-C4 89°; C2-C3-C4-C5 -88°; C4-C5-B6-O7 33°; C5-B6-O7-H20 7°; C5-B6-O8-H21 -179°; hydrogen bond O7-H···O1 1.86 Å | 0.000 |
| 2 | O1-C2-C3-C4 -140°; C2-C3-C4-C5 -81°; C4-C5-B6-O7 5°; C5-B6-O7-H20 -180°; C5-B6-O8-H21 1° | 0.093 |
| 3 | O1-C2-C3-C4 85°; C2-C3-C4-C5 -90°; C4-C5-B6-O7 39°; C5-B6-O7-H20 5°; C5-B6-O8-H21 3°; hydrogen bond O7-H···O1 1.90 Å | 0.102 |